**Electron affinities of radicals, computed (gas phase, 298.15 K, ±0.5 kcal/mol)**

| radical | anion | electron affinity (kcal/mol) |
| --- | --- | --- |
| C=CC1C[C]1S(C)(=O)=O | C=CC1C[C-]1S(C)(=O)=O | 51.9 |
| [CH2]S(=O)(=O)C1CC1C=C | C=CC1CC1S([CH2-])(=O)=O | 52.6 |